Conformers, calculated (isolated molecules, atoms numbered as in the SMILES, hydrogens last, from a machine-learned potential, ±0.004 eV)

N[C@H](C[C@@H]1CO1)c1ccc([N+](=O)[O-])cc1

conformer: shape | energy above the lowest (eV)
- 1: H16-N1-C2-C3 -67°; N1-C2-C3-C4 59°; C2-C3-C4-C5 133°; N1-C2-C7-C8 -145°; C9-C10-N11-O12 -180° | 0.000
- 2: H16-N1-C2-C3 172°; N1-C2-C3-C4 -75°; C2-C3-C4-C5 132°; N1-C2-C7-C8 -148°; C9-C10-N11-O12 1°; hydrogen bond N1-H···O6 2.19 Å | 0.009
- 3: H16-N1-C2-C3 -59°; N1-C2-C3-C4 63°; C2-C3-C4-C5 -99°; N1-C2-C7-C8 38°; C9-C10-N11-O12 -179° | 0.028
- 4: H16-N1-C2-C3 -57°; N1-C2-C3-C4 -180°; C2-C3-C4-C5 -89°; N1-C2-C7-C8 -137°; C9-C10-N11-O12 1° | 0.038

CC(=O)O[C@H](Br)CCC(C)C

- 1: C1-C2-O4-C5 176°; C2-O4-C5-Br6 -86°; O4-C5-C7-C8 -60°; C5-C7-C8-C9 -56°; C7-C8-C9-C10 -57° | 0.000
- 2: C1-C2-O4-C5 177°; C2-O4-C5-Br6 -87°; O4-C5-C7-C8 -77°; C5-C7-C8-C9 65°; C7-C8-C9-C10 179° | 0.045

FC(F)(F)c1cccc(S)c1

- 1: F1-C2-C5-C6 32°; C8-C9-S10-H15 -179° | 0.000
- 2: F1-C2-C5-C6 -93°; C8-C9-S10-H15 0° | 0.005